## Computed heats of reaction (isolated molecules, 298.15 K, from a machine-learned potential, ±2 kJ/mol)

reaction	type	heat of reaction (kJ/mol)	ΔG (kJ/mol)
C#CCCC(C)(Cl)C#C + hydrogen chloride, Cl ⇌ C#CCCC(C)C#C + chlorine, ClCl	reverse of the chlorination of a saturated carbon	121.9	117.9
C#CCCC(C)C=C ⇌ C#CCCC(C)C#C + hydrogen, [H][H]	reverse of the hydrogenation of the C#C bond to C=C	169.6	131.4
C#CCCC(C#C)CCl + hydrogen chloride, Cl ⇌ C#CCCC(C)C#C + chlorine, ClCl	reverse of the chlorination of a saturated carbon	116.2	114.2
acetylene, C#C + C#CCCC(C)C ⇌ C#CCCC(C)C#C + methane, C	reverse of the exchange of groups with methane	-29.4	-30.8
C#CC(C)CCC=C ⇌ C#CCCC(C)C#C + hydrogen, [H][H]	reverse of the hydrogenation of the C#C bond to C=C	168.1	130.1